Bond dissociation enthalpy by substituent, computed (isolated molecules, 298.15 K, from a machine-learned potential, ±0.02 eV):

substituent: molecule | product | bond dissociation enthalpy (eV)
benzyl: O=C1CC(F)CN1Cc1ccccc1 | O=C1CC(F)[CH]N1Cc1ccccc1 + [H] | 4.003
formyl: O=CN1CC(F)CC1=O | O=CN1[CH]C(F)CC1=O + [H] | 4.113
amino: NN1CC(F)CC1=O | NN1[CH]C(F)CC1=O + [H] | 4.004
H: O=C1CC(F)CN1 | O=C1CC(F)[CH]N1 + [H] | 3.996
hydroxymethyl: O=C1CC(F)CN1CO | O=C1CC(F)[CH]N1CO + [H] | 4.023
methoxy: CON1CC(F)CC1=O | CON1[CH]C(F)CC1=O + [H] | 4.030
ethyl: CCN1CC(F)CC1=O | CCN1[CH]C(F)CC1=O + [H] | 3.952
carbamoyl: NC(=O)N1CC(F)CC1=O | NC(=O)N1[CH]C(F)CC1=O + [H] | 4.123
hydroxy: O=C1CC(F)CN1O | O=C1CC(F)[CH]N1O + [H] | 3.998
acetamido: CC(=O)NN1CC(F)CC1=O | CC(=O)NN1[CH]C(F)CC1=O + [H] | 4.133
carboxy: O=C(O)N1CC(F)CC1=O | O=C(O)N1[CH]C(F)CC1=O + [H] | 4.158
methoxycarbonyl: COC(=O)N1CC(F)CC1=O | COC(=O)N1[CH]C(F)CC1=O + [H] | 4.116
dimethylamino: CN(C)N1CC(F)CC1=O | CN(C)N1[CH]C(F)CC1=O + [H] | 3.993
chloro: O=C1CC(F)CN1Cl | O=C1CC(F)[CH]N1Cl + [H] | 4.062
methylsulfonyl: CS(=O)(=O)N1CC(F)CC1=O | CS(=O)(=O)N1[CH]C(F)CC1=O + [H] | 4.136
acetoxy: CC(=O)ON1CC(F)CC1=O | CC(=O)ON1[CH]C(F)CC1=O + [H] | 4.107
methylthio: CSN1CC(F)CC1=O | CSN1[CH]C(F)CC1=O + [H] | 4.026
nitro: O=C1CC(F)CN1[N+](=O)[O-] | O=C1CC(F)[CH]N1[N+](=O)[O-] + [H] | 4.142
cyano: N#CN1CC(F)CC1=O | N#CN1[CH]C(F)CC1=O + [H] | 4.141
cyclopropyl: O=C1CC(F)CN1C1CC1 | O=C1CC(F)[CH]N1C1CC1 + [H] | 3.988

H: O=[N+]([O-])c1ccccc1 (nitrobenzene) | O=[N+]([O-])c1[c]cccc1 + [H] | 5.011
nitro: O=[N+]([O-])c1cccc([N+](=O)[O-])c1 | O=[N+]([O-])c1[c]c([N+](=O)[O-])ccc1 + [H] | 5.148
2-hydroxyethyl: O=[N+]([O-])c1cccc(CCO)c1 | O=[N+]([O-])c1[c]c(CCO)ccc1 + [H] | 5.001
chloro: O=[N+]([O-])c1cccc(Cl)c1 | O=[N+]([O-])c1[c]c(Cl)ccc1 + [H] | 5.091
acetamido: CC(=O)Nc1cccc([N+](=O)[O-])c1 | CC(=O)Nc1[c]c([N+](=O)[O-])ccc1 + [H] | 5.024
aminomethyl: NCc1cccc([N+](=O)[O-])c1 | NCc1[c]c([N+](=O)[O-])ccc1 + [H] | 5.011
amino: Nc1cccc([N+](=O)[O-])c1 | Nc1[c]c([N+](=O)[O-])ccc1 + [H] | 5.034
benzyl: O=[N+]([O-])c1cccc(Cc2ccccc2)c1 | O=[N+]([O-])c1[c]c(Cc2ccccc2)ccc1 + [H] | 5.001
ethyl: CCc1cccc([N+](=O)[O-])c1 | CCc1[c]c([N+](=O)[O-])ccc1 + [H] | 5.000
tert-butyl: CC(C)(C)c1cccc([N+](=O)[O-])c1 | CC(C)(C)c1[c]c([N+](=O)[O-])ccc1 + [H] | 4.950
chloromethyl: O=[N+]([O-])c1cccc(CCl)c1 | O=[N+]([O-])c1[c]c(CCl)ccc1 + [H] | 5.027
cyano: N#Cc1cccc([N+](=O)[O-])c1 | N#Cc1[c]c([N+](=O)[O-])ccc1 + [H] | 5.098
carboxy: O=C(O)c1cccc([N+](=O)[O-])c1 | O=C(O)c1[c]c([N+](=O)[O-])ccc1 + [H] | 5.065
vinyl: C=Cc1cccc([N+](=O)[O-])c1 | C=Cc1[c]c([N+](=O)[O-])ccc1 + [H] | 4.986
methoxycarbonyl: COC(=O)c1cccc([N+](=O)[O-])c1 | COC(=O)c1[c]c([N+](=O)[O-])ccc1 + [H] | 5.058
hydroxymethyl: O=[N+]([O-])c1cccc(CO)c1 | O=[N+]([O-])c1[c]c(CO)ccc1 + [H] | 5.005

difluoromethyl: FC(F)Cc1ccccc1 | FC(F)Cc1[c]cccc1 + [H] | 4.911
acetoxy: CC(=O)OCc1ccccc1 | CC(=O)OCc1[c]cccc1 + [H] | 4.890
trifluoromethoxy: FC(F)(F)OCc1ccccc1 | FC(F)(F)OCc1[c]cccc1 + [H] | 4.910
2-furyl: c1ccc(Cc2ccco2)cc1 (2-benzylfuran) | [c]1ccccc1Cc1ccco1 + [H] | 4.894
propynyl: CC#CCc1ccccc1 | CC#CCc1[c]cccc1 + [H] | 4.891
methylthio: CSCc1ccccc1 | CSCc1[c]cccc1 + [H] | 4.909
isopropenyl: C=C(C)Cc1ccccc1 | C=C(C)Cc1[c]cccc1 + [H] | 4.883
4-pyridyl: c1ccc(Cc2ccncc2)cc1 | [c]1ccccc1Cc1ccncc1 + [H] | 4.885
formyl: O=CCc1ccccc1 | O=CCc1[c]cccc1 + [H] | 4.886
methylsulfinyl: CS(=O)Cc1ccccc1 | CS(=O)Cc1[c]cccc1 + [H] | 4.875
mercapto: SCc1ccccc1 | SCc1[c]cccc1 + [H] | 4.888
4-aminophenyl: Nc1ccc(Cc2ccccc2)cc1 | Nc1ccc(Cc2[c]cccc2)cc1 + [H] | 4.880
silyl: [SiH3]Cc1ccccc1 | [SiH3]Cc1[c]cccc1 + [H] | 4.883
dimethylamino: CN(C)Cc1ccccc1 | CN(C)Cc1[c]cccc1 + [H] | 4.886
4-methylphenyl: Cc1ccc(Cc2ccccc2)cc1 | Cc1ccc(Cc2[c]cccc2)cc1 + [H] | 4.880
benzyl: c1ccc(CCc2ccccc2)cc1 | [c]1ccccc1CCc1ccccc1 + [H] | 4.873
fluoromethyl: FCCc1ccccc1 | FCCc1[c]cccc1 + [H] | 4.885
cyclobutyl: c1ccc(CC2CCC2)cc1 (benzylcyclobutane) | [c]1ccccc1CC1CCC1 + [H] | 4.877
isopropyl: CC(C)Cc1ccccc1 | CC(C)Cc1[c]cccc1 + [H] | 4.872
nitro: O=[N+]([O-])Cc1ccccc1 | O=[N+]([O-])Cc1[c]cccc1 + [H] | 4.919